**Proton affinities of CC(=O)CCC(O)C(O)O, computed (isolated molecules, 298.15 K, from a machine-learned potential, ±2 kJ/mol)**

| ion formed | atom | proton affinity (kJ/mol) |
| --- | --- | --- |
| CC(=[OH+])CCC(O)C(O)O | O | 895.9 |